Bond lengths and angles (calculated, gas phase, atoms numbered as in the SMILES, hydrogens last):

**C=C[C@@H](N)S/C=C\CCl**

bond    length (Å)
C1=C2   1.332
C2-C3   1.497
C3-N4   1.435
C3-S5   1.861
S5-C6   1.750
C6=C7   1.338
C7-C8   1.485
C8-Cl9  1.796

angle      value (degrees)
C1-C2-C3   124.6
C2-C3-N4   112.8
C2-C3-S5   109.1
N4-C3-S5   114.9
C3-S5-C6   98.9
S5-C6-C7   124.5
C6-C7-C8   124.6
C7-C8-Cl9  110.0

**C=C[C@@H](N)S/C=C\Cl**

bond    length (Å)
C1=C2   1.332
C2-C3   1.497
C3-N4   1.437
C3-S5   1.857
S5-C6   1.739
C6=C7   1.333
C7-Cl8  1.722

angle      value (degrees)
C1-C2-C3   124.6
C2-C3-N4   112.7
C2-C3-S5   109.5
N4-C3-S5   115.3
C3-S5-C6   99.1
S5-C6-C7   124.7
C6-C7-Cl8  122.5

**C=C[C@@H](N)S/C=C\NC(C)=O**

bond    length (Å)
C1=C2   1.331
C2-C3   1.492
C3-N4   1.463
C3-S5   1.831
S5-C6   1.759
C6=C7   1.341
C7-N8   1.379
N8-C9   1.374
C9-C10  1.508
C9=O11  1.215

angle       value (degrees)
C1-C2-C3    125.1
C2-C3-N4    112.6
C2-C3-S5    111.7
N4-C3-S5    110.6
C3-S5-C6    106.5
S5-C6-C7    127.4
C6-C7-N8    125.5
C7-N8-C9    121.5
N8-C9-C10   114.2
N8-C9-O11   122.9
C10-C9-O11  122.9